Enthalpies of homolysis of O=C(O)C1C(=O)NC1CO (computed, isolated molecules, 298.15 K, ±0.5 kcal/mol):

| bond | radicals formed | enthalpy of homolysis (kcal/mol) |
| --- | --- | --- |
| O-H | [O]C(=O)C1C(=O)NC1CO + hydrogen atom, [H] | 112.2 |
| C-O | O=[C]C1C(=O)NC1CO + hydroxyl radical, [OH] | 111.5 |
| N-H | O=C(O)C1C(=O)[N]C1CO + hydrogen atom, [H] | 110.5 |
| O-H | [O]CC1NC(=O)C1C(=O)O + hydrogen atom, [H] | 108.3 |
| C-H | O=C(O)C1[C](CO)NC1=O + hydrogen atom, [H] | 99.1 |
| C-H | O=C(O)[C]1C(=O)NC1CO + hydrogen atom, [H] | 97.5 |
| C-H | O=C(O)C1C(=O)NC1[CH]O + hydrogen atom, [H] | 96.7 |
| C-O | [CH2]C1NC(=O)C1C(=O)O + hydroxyl radical, [OH] | 95.9 |
| C-C | O=[C]O + O=C1[CH]C(CO)N1 | 93.2 |
| C-C | O=C(O)C1[CH]NC1=O + [CH2]O | 89.6 |